## Proton affinities, computed (gas phase, 298.15 K, ±2 kJ/mol)

### O=C(O)CC(CO)CO

ion formed,atom,proton affinity (kJ/mol)
O=C(O)CC(CO)C[OH2+],O,892
OCC(CO)CC(O)=[OH+],O,880

### CC(C)CSCC1CC1

ion formed,atom,proton affinity (kJ/mol)
CC(C)C[SH+]CC1CC1,S,871

### CSc1cc2ccc(O)cc2o1

ion formed,atom,proton affinity (kJ/mol)
C[SH+]c1cc2ccc(O)cc2o1,S,816
CSc1cc2ccc([OH2+])cc2o1,O,761